**Calculated conformers (gas phase, atoms numbered as in the SMILES, hydrogens last, ±0.1 kcal/mol)**

**CO[C@H]1C[C@H]2[C@@H](C(C)C)[C@H](C)[C@H]2[C@H]1[Si](C)(C)C**

conformer	shape	relative energy (kcal/mol)
1	C1-O2-C3-C4 77°; C5-C6-C7-C8 -68°; C12-C13-Si14-C15 53°	0.00
2	C1-O2-C3-C4 69°; C5-C6-C7-C8 171°; C12-C13-Si14-C15 -46°	4.19
3	C1-O2-C3-C4 80°; C5-C6-C7-C8 71°; C12-C13-Si14-C15 55°	4.40
4	C1-O2-C3-C4 150°; C5-C6-C7-C8 -65°; C12-C13-Si14-C15 -49°	4.81

**Oc1cccc(C2CC2)c1O**

conformer	shape	relative energy (kcal/mol)
1	H12-O1-C2-C3 180°; C5-C6-C7-C8 -44°; C6-C10-O11-H21 -10°	0.00
2	H12-O1-C2-C3 2°; C5-C6-C7-C8 -21°; C6-C10-O11-H21 180°	2.14
3	H12-O1-C2-C3 0°; C5-C6-C7-C8 -47°; C6-C10-O11-H21 -6°	4.20
4	H12-O1-C2-C3 -180°; C5-C6-C7-C8 -143°; C6-C10-O11-H21 2°	4.55